Bonds broken and formed (calculated, gas phase, 298.15 K, bond dissociation enthalpies in kJ/mol, from a machine-learned potential, ±2 kJ/mol)

CC#CCOCC(C)(C)C + methane, C -> ethane, CC + C#CCOCC(C)(C)C; broken C-C in CC#CCOCC(C)(C)C 524.9, C-H in methane, C 438.0; formed C-C in ethane, CC 376.5, C-H in C#CCOCC(C)(C)C 556.2; ΔH 962.9 - 932.7 = 30.2 kJ/mol

CSCNS(C)(=O)=O + hydrogen peroxide, OO -> water, O + CSCNS(=O)(=O)CO; broken H-C in CSCNS(C)(=O)=O 434.2, O-O in hydrogen peroxide, OO 209.5; formed H-O in water, O 496.4, C-O in CSCNS(=O)(=O)CO 400.7; ΔH 643.7 - 897.1 = -253.4 kJ/mol